Computed positions (Å) and forces (eV/Å, ±0.009), a distorted molecule. Atoms in the order of the SMILES, hydrogens last

COCc1ccc([N+](=O)[O-])[nH]1

Energy above the relaxed shape: 3.772 eV

C1: at (0.345, 2.620, -0.574); force (-0.027, 0.001, -0.042)
O2: at (-0.909, 2.024, -0.852); force (-0.018, 0.062, 0.023)
C3: at (-1.396, 1.274, 0.240); force (-0.009, 0.026, -0.229)
C4: at (-0.606, 0.025, 0.457); force (-1.138, 1.775, -1.172)
C5: at (-0.156, -0.592, 1.611); force (-4.690, 8.017, 1.836)
C6: at (0.381, -1.555, 1.047); force (9.326, -14.046, 13.924)
C7: at (0.463, -1.815, -0.136); force (-0.771, 0.168, -10.255)
N8: at (1.000, -2.761, -1.051); force (0.237, -0.310, 0.439)
O9: at (0.826, -2.538, -2.248); force (-0.068, 0.106, 0.204)
O10: at (1.596, -3.724, -0.591); force (-0.042, 0.063, -0.004)
N11: at (-0.223, -0.737, -0.602); force (-1.121, 1.631, -2.330)
H12: at (0.270, 3.297, 0.280); force (-0.001, 0.011, 0.015)
H13: at (1.110, 1.869, -0.364); force (0.001, -0.006, -0.002)
H14: at (0.627, 3.184, -1.458); force (0.008, -0.007, 0.017)
H15: at (-1.390, 1.863, 1.162); force (0.014, 0.009, 0.016)
H16: at (-2.430, 1.034, -0.006); force (-0.015, 0.008, 0.016)
H17: at (-0.304, -0.225, 2.611); force (0.226, -0.392, -0.034)
H18: at (1.007, -2.500, 1.863); force (-1.772, 2.668, -2.390)
H19: at (-0.359, -0.526, -1.577); force (-0.142, 0.216, -0.031)